# Bonds broken and formed (computed, gas phase, 298.15 K, bond dissociation enthalpies in kcal/mol, machine-learned potential, ±0.5 kcal/mol)

C#Cc1nc(C=O)cs1 + hydrogen sulfide, S → mercaptoacetylene, C#CS + O=Cc1cscn1
Broken: C-C in C#Cc1nc(C=O)cs1 137.0, S-H in hydrogen sulfide, S 90.9
Formed: C-S in mercaptoacetylene, C#CS 107.5, C-H in O=Cc1cscn1 112.1
ΔH = 227.9 - 219.6 = 8.3 kcal/mol